Calculated proton affinities of Cc1ccc(CC(CO)CCO)cc1 (isolated molecules, 298.15 K, machine-learned potential, ±2 kJ/mol)

ion formed	atom	proton affinity (kJ/mol)
Cc1ccc(CC(C[OH2+])CCO)cc1	O	906.5
Cc1ccc(CC(CO)CC[OH2+])cc1	O	894.9